Bond strengths, calculated (gas phase, 298.15 K, ±0.02 eV)

**CSCOC(=O)NCS(C)(=O)=O**

| bond | radicals formed | bond dissociation enthalpy (eV) |
| --- | --- | --- |
| N-H | CSCOC(=O)[N]CS(C)(=O)=O + [H] (hydrogen atom) | 4.824 |
| C-H | [CH2]S(=O)(=O)CNC(=O)OCSC + [H] (hydrogen atom) | 4.562 |
| C-N | CSCO[C]=O + CS(=O)(=O)C[NH] | 4.506 |
| C-N | CSCOC([NH])=O + [CH2]S(C)(=O)=O | 4.363 |
| C-O | CSC[O] + CS(=O)(=O)CN[C]=O | 4.308 |
| C-H | CS[CH]OC(=O)NCS(C)(=O)=O + [H] (hydrogen atom) | 4.171 |
| C-H | [CH2]SCOC(=O)NCS(C)(=O)=O + [H] (hydrogen atom) | 4.133 |
| C-H | CSCOC(=O)N[CH]S(C)(=O)=O + [H] (hydrogen atom) | 4.103 |
| C-O | [CH2]SC + CS(=O)(=O)CNC([O])=O | 3.651 |
| C-S | [CH3] (methyl radical) + CS(=O)(=O)CNC(=O)OC[S] | 3.223 |
| C-S | C[S] + [CH2]OC(=O)NCS(C)(=O)=O | 3.194 |
| C-S | CSCOC(=O)NC[S](=O)=O + [CH3] (methyl radical) | 3.163 |
| C-S | [CH2]NC(=O)OCSC + C[S](=O)=O | 2.916 |

**CS(=O)(=O)CCCCCS(C)(=O)=O**

| bond | radicals formed | bond dissociation enthalpy (eV) |
| --- | --- | --- |
| C-H | [CH2]S(=O)(=O)CCCCCS(C)(=O)=O + [H] (hydrogen atom) | 4.538 |
| C-H | CS(=O)(=O)[CH]CCCCS(C)(=O)=O + [H] (hydrogen atom) | 4.256 |
| C-H | CS(=O)(=O)CC[CH]CCS(C)(=O)=O + [H] (hydrogen atom) | 4.220 |
| C-H | CS(=O)(=O)C[CH]CCCS(C)(=O)=O + [H] (hydrogen atom) | 4.158 |
| C-C | [CH2]S(C)(=O)=O + [CH2]CCCS(C)(=O)=O | 4.103 |
| C-C | [CH2]CS(C)(=O)=O + [CH2]CCS(C)(=O)=O | 3.926 |
| C-S | C[S](=O)=O + [CH2]CCCCS(C)(=O)=O | 3.216 |
| C-S | [CH3] (methyl radical) + CS(=O)(=O)CCCCC[S](=O)=O | 3.195 |

**CC(=O)c1nc(Cl)n[nH]1**

| bond | radicals formed | bond dissociation enthalpy (eV) |
| --- | --- | --- |
| N-H | CC(=O)C1=NC(Cl)=N[N]1 + [H] (hydrogen atom) | 4.752 |
| C-C | C[C]=O (acetyl radical) + Clc1n[c][nH]n1 | 4.585 |
| C-Cl | CC(=O)c1n[c]n[nH]1 + [Cl] (chlorine atom) | 4.349 |
| C-H | [CH2]C(=O)c1nc(Cl)n[nH]1 + [H] (hydrogen atom) | 4.141 |
| C-C | [CH3] (methyl radical) + O=[C]c1nc(Cl)n[nH]1 | 3.980 |

**C=C(O)CSC**

| bond | radicals formed | bond dissociation enthalpy (eV) |
| --- | --- | --- |
| C-H | [CH]=C(O)CSC + [H] (hydrogen atom) | 4.982 |
| C-O | C=[C]CSC + [OH] (hydroxyl radical) | 4.787 |
| C-C | C=[C]O + [CH2]SC | 4.157 |
| C-H | [CH2]SCC(=C)O + [H] (hydrogen atom) | 4.124 |
| O-H | C=C([O])CSC + [H] (hydrogen atom) | 3.718 |
| C-H | C=C(O)[CH]SC + [H] (hydrogen atom) | 3.687 |
| C-S | C=C(O)C[S] + [CH3] (methyl radical) | 3.279 |
| C-S | [CH2]C(=C)O + C[S] | 2.714 |

**O=C(OCc1ccccc1)C(O)CO**

| bond | radicals formed | bond dissociation enthalpy (eV) |
| --- | --- | --- |
| C-H | O=C(OCc1[c]cccc1)C(O)CO + [H] (hydrogen atom) | 4.895 |
| C-H | O=C(OCc1cc[c]cc1)C(O)CO + [H] (hydrogen atom) | 4.894 |
| C-H | O=C(OCc1c[c]ccc1)C(O)CO + [H] (hydrogen atom) | 4.893 |
| O-H | [O]C(CO)C(=O)OCc1ccccc1 + [H] (hydrogen atom) | 4.830 |
| O-H | [O]CC(O)C(=O)OCc1ccccc1 + [H] (hydrogen atom) | 4.679 |
| C-C | [CH2]OC(=O)C(O)CO + [c]1ccccc1 (phenyl radical) | 4.457 |
| C-O | O=[C]C(O)CO + [O]Cc1ccccc1 | 4.450 |
| C-O | [CH2]C(O)C(=O)OCc1ccccc1 + [OH] (hydroxyl radical) | 4.210 |
| C-H | O=C(OCc1ccccc1)C(O)[CH]O + [H] (hydrogen atom) | 4.173 |
| C-O | O=C([CH]CO)OCc1ccccc1 + [OH] (hydroxyl radical) | 3.989 |
| C-H | O=C(O[CH]c1ccccc1)C(O)CO + [H] (hydrogen atom) | 3.922 |
| C-C | O=[C]OCc1ccccc1 + O[CH]CO | 3.911 |
| C-H | O=C(OCc1ccccc1)[C](O)CO + [H] (hydrogen atom) | 3.744 |
| C-O | [O]C(=O)C(O)CO + [CH2]c1ccccc1 (benzyl radical) | 3.480 |
| C-C | O=C([CH]O)OCc1ccccc1 + [CH2]O | 3.249 |

**FC(F)(F)CNCBr**

| bond | radicals formed | bond dissociation enthalpy (eV) |
| --- | --- | --- |
| C-F | [F] (fluorine atom) + F[C](F)CNCBr | 5.536 |
| N-H | FC(F)(F)C[N]CBr + [H] (hydrogen atom) | 4.350 |
| C-H | FC(F)(F)CN[CH]Br + [H] (hydrogen atom) | 4.223 |
| C-H | FC(F)(F)[CH]NCBr + [H] (hydrogen atom) | 4.077 |
| C-C | F[C](F)F + [CH2]NCBr | 4.024 |
| C-N | [CH2]C(F)(F)F + [NH]CBr | 3.835 |
| C-N | [NH]CC(F)(F)F + [CH2]Br | 3.825 |
| C-Br | [CH2]NCC(F)(F)F + [Br] (bromine atom) | 2.949 |

**CC(=O)Nc1cnccc1[N+](=O)[O-]**

| bond | radicals formed | bond dissociation enthalpy (eV) |
| --- | --- | --- |
| C-H | CC(=O)Nc1cnc[c]c1[N+](=O)[O-] + [H] (hydrogen atom) | 4.987 |
| C-N | CC([NH])=O + O=[N+]([O-])c1[c]cncc1 | 4.866 |
| C-H | CC(=O)Nc1cn[c]cc1[N+](=O)[O-] + [H] (hydrogen atom) | 4.743 |
| C-H | CC(=O)Nc1[c]nccc1[N+](=O)[O-] + [H] (hydrogen atom) | 4.663 |
| N-H | CC(=O)[N]c1cnccc1[N+](=O)[O-] + [H] (hydrogen atom) | 4.412 |
| C-H | [CH2]C(=O)Nc1cnccc1[N+](=O)[O-] + [H] (hydrogen atom) | 4.245 |
| C-C | [CH3] (methyl radical) + O=[C]Nc1cnccc1[N+](=O)[O-] | 3.891 |
| C-N | C[C]=O (acetyl radical) + [NH]c1cnccc1[N+](=O)[O-] | 3.702 |
| C-N | CC(=O)Nc1[c]ccnc1 + O=[N+][O-] | 3.063 |